**Bond lengths and angles, calculated (isolated molecules, atoms numbered as in the SMILES, hydrogens last)**

COc1ccc([C@H]2C(=O)OC[C@@H]2C)cc1

bond: length (Å)
C1-O2: 1.414
O2-C3: 1.359
C3:C4: 1.392
C4:C5: 1.393
C5:C6: 1.390
C6-C7: 1.498
C7-C8: 1.524
C8=O9: 1.194
C8-O10: 1.358
O10-C11: 1.437
C11-C12: 1.521
C12-C13: 1.514
C6:C14: 1.397
C14:C15: 1.385
C15:C3: 1.395
C12-C7: 1.532

angle: value (degrees)
C1-O2-C3: 116.9
O2-C3-C4: 124.4
O2-C3-C15: 115.9
C4-C3-C15: 119.7
C3-C4-C5: 119.6
C4-C5-C6: 121.4
C5-C6-C7: 121.5
C5-C6-C14: 118.2
C7-C6-C14: 120.3
C6-C7-C8: 115.2
C6-C7-C12: 115.8
C8-C7-C12: 102.1
C7-C8-O9: 128.7
C7-C8-O10: 109.1

O=C(CCO)OC(=O)Cc1ccco1

bond: length (Å)
O1=C2: 1.192
C2-C3: 1.497
C3-C4: 1.519
C4-O5: 1.412
C2-O6: 1.404
O6-C7: 1.359
C7=O8: 1.198
C7-C9: 1.509
C9-C10: 1.485
C10:C11: 1.355
C11:C12: 1.433
C12:C13: 1.353
C13:O14: 1.362
O14:C10: 1.363

angle: value (degrees)
O1-C2-C3: 126.6
O1-C2-O6: 118.7
C3-C2-O6: 114.4
C2-C3-C4: 111.7
C3-C4-O5: 112.3
C2-O6-C7: 117.2
O6-C7-O8: 123.3
O6-C7-C9: 110.8
O8-C7-C9: 125.8
C7-C9-C10: 111.9
C9-C10-C11: 133.8
C9-C10-O14: 115.8
C11-C10-O14: 110.3
C10-C11-C12: 106.3

CN(C)c1ccc(C(=O)Nc2cccnc2)cc1

bond: length (Å)
C1-N2: 1.449
N2-C3: 1.448
N2-C4: 1.379
C4:C5: 1.407
C5:C6: 1.386
C6:C7: 1.394
C7-C8: 1.488
C8=O9: 1.219
C8-N10: 1.373
N10-C11: 1.400
C11:C12: 1.393
C12:C13: 1.389
C13:C14: 1.387
C14:N15: 1.337
N15:C16: 1.327
C7:C17: 1.395
C17:C18: 1.382
C18:C4: 1.409
C16:C11: 1.399

angle: value (degrees)
C1-N2-C3: 116.7
C1-N2-C4: 118.2
C3-N2-C4: 118.4
N2-C4-C5: 121.3
N2-C4-C18: 121.2
C5-C4-C18: 117.5
C4-C5-C6: 120.8
C5-C6-C7: 121.3
C6-C7-C8: 124.3
C6-C7-C17: 118.0
C8-C7-C17: 117.7
C7-C8-O9: 122.1
C7-C8-N10: 114.9
O9-C8-N10: 123.0

CCOC(F)(F)[C@H]1[C@H]2CCN[C@H]2CN[C@H]1/C=N/c1csnn1

bond: length (Å)
C1-C2: 1.510
C2-O3: 1.445
O3-C4: 1.345
C4-F5: 1.369
C4-F6: 1.368
C4-C7: 1.513
C7-C8: 1.530
C8-C9: 1.548
C9-C10: 1.529
C10-N11: 1.465
N11-C12: 1.457
C12-C13: 1.534
C13-N14: 1.459
N14-C15: 1.465
C15-C16: 1.501
C16=N17: 1.277
N17-C18: 1.397
C18:C19: 1.373
C19:S20: 1.681
S20:N21: 1.692
N21:N22: 1.282
C15-C7: 1.549
N22:C18: 1.372
C12-C8: 1.545

angle: value (degrees)
C1-C2-O3: 109.8
C2-O3-C4: 116.0
O3-C4-F5: 110.7
O3-C4-F6: 110.5
O3-C4-C7: 112.5
F5-C4-F6: 104.0
F5-C4-C7: 109.5
F6-C4-C7: 109.4
C4-C7-C8: 113.4
C4-C7-C15: 112.9
C8-C7-C15: 114.2
C7-C8-C9: 118.2
C7-C8-C12: 109.5
C9-C8-C12: 105.1

CCOC(F)(F)[C@H]1[C@H]2CCN[C@H]2CN[C@H]1/C=N\c1csnn1

bond: length (Å)
C1-C2: 1.507
C2-O3: 1.440
O3-C4: 1.350
C4-F5: 1.369
C4-F6: 1.365
C4-C7: 1.513
C7-C8: 1.534
C8-C9: 1.531
C9-C10: 1.528
C10-N11: 1.476
N11-C12: 1.468
C12-C13: 1.524
C13-N14: 1.455
N14-C15: 1.462
C15-C16: 1.518
C16=N17: 1.279
N17-C18: 1.395
C18:C19: 1.374
C19:S20: 1.681
S20:N21: 1.674
N21:N22: 1.289
C15-C7: 1.537
N22:C18: 1.371
C12-C8: 1.535

angle: value (degrees)
C1-C2-O3: 106.6
C2-O3-C4: 116.2
O3-C4-F5: 110.2
O3-C4-F6: 110.5
O3-C4-C7: 112.0
F5-C4-F6: 104.4
F5-C4-C7: 109.5
F6-C4-C7: 110.0
C4-C7-C8: 113.1
C4-C7-C15: 112.3
C8-C7-C15: 115.9
C7-C8-C9: 121.5
C7-C8-C12: 111.7
C9-C8-C12: 102.5